Calculated conformers (isolated molecules, atoms numbered as in the SMILES, hydrogens last, ±0.4 kJ/mol)

OC[C@@H](c1ccccc1)C1CC1:

| conformer | shape | energy above the lowest (kJ/mol) |
| --- | --- | --- |
| 1 | H13-O1-C2-C3 -57°; O1-C2-C3-C4 59°; C2-C3-C4-C5 67°; C2-C3-C10-C11 82° | 0.00 |
| 2 | H13-O1-C2-C3 53°; O1-C2-C3-C4 174°; C2-C3-C4-C5 67°; C2-C3-C10-C11 157° | 2.43 |
| 3 | H13-O1-C2-C3 -57°; O1-C2-C3-C4 57°; C2-C3-C4-C5 -140°; C2-C3-C10-C11 -158° | 3.43 |
| 4 | H13-O1-C2-C3 179°; O1-C2-C3-C4 -69°; C2-C3-C4-C5 -110°; C2-C3-C10-C11 81° | 8.15 |

C[C@@H]1[C@@H](NN)S[C@H]2C[C@H](CO)[C@@]21O:

| conformer | shape | energy above the lowest (kJ/mol) |
| --- | --- | --- |
| 1 | C2-C3-N4-N5 69°; C3-N4-N5-H20 -155°; C8-C9-C10-O11 -176°; C9-C10-O11-H28 -172°; C9-C12-O13-H29 178° | 0.00 |
| 2 | C2-C3-N4-N5 69°; C3-N4-N5-H20 -154°; C8-C9-C10-O11 69°; C9-C10-O11-H28 177°; C9-C12-O13-H29 177° | 2.23 |
| 3 | C2-C3-N4-N5 69°; C3-N4-N5-H20 -155°; C8-C9-C10-O11 -44°; C9-C10-O11-H28 77°; C9-C12-O13-H29 177° | 3.18 |
| 4 | C2-C3-N4-N5 180°; C3-N4-N5-H20 -86°; C8-C9-C10-O11 -173°; C9-C10-O11-H28 -61°; C9-C12-O13-H29 123° | 4.95 |
| 5 | C2-C3-N4-N5 176°; C3-N4-N5-H20 -40°; C8-C9-C10-O11 67°; C9-C10-O11-H28 60°; C9-C12-O13-H29 124° | 7.99 |

C[C@@H]1[C@@H](NN)S[C@H]2C[C@H](CO)[C@]21O:

| conformer | shape | energy above the lowest (kJ/mol) |
| --- | --- | --- |
| 1 | C2-C3-N4-N5 66°; C3-N4-N5-H20 30°; C8-C9-C10-O11 -53°; C9-C10-O11-H28 175°; C9-C12-O13-H29 -53°; hydrogen bond O13-H···O11 2.08 Å | 0.00 |
| 2 | C2-C3-N4-N5 -179°; C3-N4-N5-H20 -35°; C8-C9-C10-O11 -169°; C9-C10-O11-H28 -179°; C9-C12-O13-H29 32°; hydrogen bond O13-H···O11 2.04 Å | 9.04 |
| 3 | C2-C3-N4-N5 180°; C3-N4-N5-H20 -36°; C8-C9-C10-O11 -50°; C9-C10-O11-H28 -69°; C9-C12-O13-H29 -175°; hydrogen bond O11-H···O13 2.14 Å | 11.86 |
| 4 | C2-C3-N4-N5 47°; C3-N4-N5-H20 80°; C8-C9-C10-O11 -53°; C9-C10-O11-H28 175°; C9-C12-O13-H29 -53°; hydrogen bond O13-H···O11 2.09 Å | 14.44 |

C[C@@H]1[C@H](NN)S[C@@H]2C[C@@H](CO)[C@]12O:

| conformer | shape | energy above the lowest (kJ/mol) |
| --- | --- | --- |
| 1 | C2-C3-N4-N5 -175°; C3-N4-N5-H20 -82°; C8-C9-C10-O11 49°; C9-C10-O11-H28 -178°; C9-C12-O13-H29 42°; hydrogen bond O13-H···O11 1.95 Å | 0.00 |
| 2 | C2-C3-N4-N5 91°; C3-N4-N5-H20 -151°; C8-C9-C10-O11 46°; C9-C10-O11-H28 65°; C9-C12-O13-H29 177°; hydrogen bond O11-H···O13 2.02 Å | 11.33 |
| 3 | C2-C3-N4-N5 174°; C3-N4-N5-H20 34°; C8-C9-C10-O11 51°; C9-C10-O11-H28 -175°; C9-C12-O13-H29 51°; hydrogen bond O13-H···O11 2.02 Å | 11.39 |
| 4 | C2-C3-N4-N5 173°; C3-N4-N5-H20 171°; C8-C9-C10-O11 171°; C9-C10-O11-H28 -67°; C9-C12-O13-H29 173°; hydrogen bond O11-H···O13 2.12 Å | 16.55 |
| 5 | C2-C3-N4-N5 -83°; C3-N4-N5-H20 -25°; C8-C9-C10-O11 50°; C9-C10-O11-H28 -175°; C9-C12-O13-H29 52°; hydrogen bond O13-H···O11 2.05 Å | 18.42 |